Isomers of C7H13O2P, computed (isolated molecules, 298.15 K, machine-learned potential, ±0.8 kJ/mol)

isomer: relative enthalpy (kJ/mol)
- CP(C)CO/C=C/[C@@H]1CO1: 0
- CP(C)CO/C=C\[C@@H]1CO1: 3